# Calculated enthalpies of isomers (isolated molecules, 298.15 K, ±0.015 eV)

## C17H22N2O4S

isomer: enthalpy above the lowest of these (eV)
NC[C@@H]1CC[C@@H]2NCO[C@@H]3O[C@H](OC(=O)c4ccccc4)[C@]32SC1: 1.107
NC[C@@H]1CC[C@H]2NCO[C@@H]3O[C@@H](OC(=O)c4ccccc4)[C@@]32SC1: 0.099
NC[C@@H]1CC[C@@H]2NCO[C@H]3O[C@@H](OC(=O)c4ccccc4)[C@]32SC1: 0.043
NC[C@@H]1CC[C@@H]2NCO[C@@H]3O[C@H](OC(=O)c4ccccc4)[C@@]32SC1: 0.000

## C11H20N4O6S2

COC(=O)[C@@H](CO)[C@](CC(C)(C)C)(Oc1nnns1)S(N)(=O)=O: 0.029
COC(=O)[C@@H](CO)[C@@](CC(C)(C)C)(Oc1nnns1)S(N)(=O)=O: 0.000

## C12H9NO

N#Cc1ccc(C=C=C[C@@H]2CO2)cc1: 2.853
O=Cc1cccc(-c2ccccc2)n1: 0.000